Enthalpies of homolysis (calculated, gas phase, 298.15 K, ±0.02 eV)

**CS(=O)(=O)C1CCC(C(F)(F)F)C1**

bond  radicals formed                                       enthalpy of homolysis (eV)
C-F   CS(=O)(=O)C1CCC([C](F)F)C1 + fluorine atom, [F]       5.537
C-H   [CH2]S(=O)(=O)C1CCC(C(F)(F)F)C1 + hydrogen atom, [H]  4.523
C-C   CS(=O)(=O)C1C[CH]CC1 + F[C](F)F                       4.297
C-H   CS(=O)(=O)C1CC[C](C(F)(F)F)C1 + hydrogen atom, [H]    4.295
C-H   CS(=O)(=O)C1C[CH]C(C(F)(F)F)C1 + hydrogen atom, [H]   4.271
C-H   CS(=O)(=O)C1[CH]C(C(F)(F)F)CC1 + hydrogen atom, [H]   4.240
C-H   CS(=O)(=O)[C]1CCC(C(F)(F)F)C1 + hydrogen atom, [H]    4.209
C-H   CS(=O)(=O)C1[CH]CC(C(F)(F)F)C1 + hydrogen atom, [H]   4.170
C-S   methyl radical, [CH3] + O=[S](=O)C1CCC(C(F)(F)F)C1    3.092
C-S   C[S](=O)=O + FC(F)(F)C1C[CH]CC1                       3.027

**CS(=O)(=O)C1CCC(C(N)=O)C1**

bond  radicals formed                                     enthalpy of homolysis (eV)
N-H   CS(=O)(=O)C1CCC(C([NH])=O)C1 + hydrogen atom, [H]   4.936
C-H   [CH2]S(=O)(=O)C1CCC(C(N)=O)C1 + hydrogen atom, [H]  4.536
C-N   CS(=O)(=O)C1CCC([C]=O)C1 + amino radical, [NH2]     4.332
C-H   CS(=O)(=O)C1C[CH]C(C(N)=O)C1 + hydrogen atom, [H]   4.253
C-H   CS(=O)(=O)[C]1CCC(C(N)=O)C1 + hydrogen atom, [H]    4.200
C-H   CS(=O)(=O)C1[CH]CC(C(N)=O)C1 + hydrogen atom, [H]   4.197
C-H   CS(=O)(=O)C1[CH]C(C(N)=O)CC1 + hydrogen atom, [H]   4.126
C-H   CS(=O)(=O)C1CC[C](C(N)=O)C1 + hydrogen atom, [H]    3.983
C-C   CS(=O)(=O)C1C[CH]CC1 + N[C]=O                       3.767
C-S   C[S](=O)=O + NC(=O)C1C[CH]CC1                       3.149
C-S   methyl radical, [CH3] + NC(=O)C1CCC([S](=O)=O)C1    3.128

**CS(=O)(=O)C1CCC(Cc2ccccc2)C1**

bond  radicals formed                                        enthalpy of homolysis (eV)
C-H   CS(=O)(=O)C1CCC(Cc2cc[c]cc2)C1 + hydrogen atom, [H]    4.899
C-H   CS(=O)(=O)C1CCC(Cc2c[c]ccc2)C1 + hydrogen atom, [H]    4.880
C-H   CS(=O)(=O)C1CCC(Cc2[c]cccc2)C1 + hydrogen atom, [H]    4.854
C-H   [CH2]S(=O)(=O)C1CCC(Cc2ccccc2)C1 + hydrogen atom, [H]  4.534
C-C   [CH2]C1CCC(S(C)(=O)=O)C1 + phenyl radical, [c]1ccccc1  4.489
C-H   CS(=O)(=O)C1[CH]CC(Cc2ccccc2)C1 + hydrogen atom, [H]   4.222
C-H   CS(=O)(=O)C1C[CH]C(Cc2ccccc2)C1 + hydrogen atom, [H]   4.213
C-H   CS(=O)(=O)[C]1CCC(Cc2ccccc2)C1 + hydrogen atom, [H]    4.196
C-H   CS(=O)(=O)C1CC[C](Cc2ccccc2)C1 + hydrogen atom, [H]    4.178
C-H   CS(=O)(=O)C1[CH]C(Cc2ccccc2)CC1 + hydrogen atom, [H]   4.173
C-H   CS(=O)(=O)C1CCC([CH]c2ccccc2)C1 + hydrogen atom, [H]   3.857
C-C   CS(=O)(=O)C1C[CH]CC1 + benzyl radical, [CH2]c1ccccc1   3.329
C-S   methyl radical, [CH3] + O=[S](=O)C1CCC(Cc2ccccc2)C1    3.109
C-S   C[S](=O)=O + [CH]1CCC(Cc2ccccc2)C1                     3.088

**CS(=O)(=O)C1CCC(S(C)(=O)=O)C1**

bond  radicals formed                                         enthalpy of homolysis (eV)
C-H   [CH2]S(=O)(=O)C1CCC(S(C)(=O)=O)C1 + hydrogen atom, [H]  4.529
C-H   CS(=O)(=O)C1[CH]CC(S(C)(=O)=O)C1 + hydrogen atom, [H]   4.182
C-H   CS(=O)(=O)[C]1CCC(S(C)(=O)=O)C1 + hydrogen atom, [H]    4.172
C-H   CS(=O)(=O)C1[CH]C(S(C)(=O)=O)CC1 + hydrogen atom, [H]   4.164
C-S   methyl radical, [CH3] + CS(=O)(=O)C1CCC([S](=O)=O)C1    3.103
C-S   C[S](=O)=O + CS(=O)(=O)C1C[CH]CC1                       3.097

**CSC1CCC(C(F)(F)F)C1**

bond  radicals formed                               enthalpy of homolysis (eV)
C-F   CSC1CCC([C](F)F)C1 + fluorine atom, [F]       5.552
C-C   CSC1C[CH]CC1 + F[C](F)F                       4.295
C-H   CSC1CC[C](C(F)(F)F)C1 + hydrogen atom, [H]    4.259
C-H   CSC1C[CH]C(C(F)(F)F)C1 + hydrogen atom, [H]   4.240
C-H   CSC1[CH]C(C(F)(F)F)CC1 + hydrogen atom, [H]   4.218
C-H   CSC1[CH]CC(C(F)(F)F)C1 + hydrogen atom, [H]   4.179
C-H   [CH2]SC1CCC(C(F)(F)F)C1 + hydrogen atom, [H]  4.056
C-H   CS[C]1CCC(C(F)(F)F)C1 + hydrogen atom, [H]    3.955
C-S   methyl radical, [CH3] + FC(F)(F)C1CCC([S])C1  3.219
C-S   C[S] + FC(F)(F)C1C[CH]CC1                     3.062

**CSC1CCC(C(N)=O)C1**

bond  radicals formed                             enthalpy of homolysis (eV)
N-H   CSC1CCC(C([NH])=O)C1 + hydrogen atom, [H]   4.896
C-N   CSC1CCC([C]=O)C1 + amino radical, [NH2]     4.280
C-H   CSC1[CH]CC(C(N)=O)C1 + hydrogen atom, [H]   4.177
C-H   CSC1C[CH]C(C(N)=O)C1 + hydrogen atom, [H]   4.174
C-H   CSC1[CH]C(C(N)=O)CC1 + hydrogen atom, [H]   4.126
C-H   [CH2]SC1CCC(C(N)=O)C1 + hydrogen atom, [H]  4.071
C-H   CS[C]1CCC(C(N)=O)C1 + hydrogen atom, [H]    3.988
C-H   CSC1CC[C](C(N)=O)C1 + hydrogen atom, [H]    3.925
C-C   CSC1C[CH]CC1 + N[C]=O                       3.694
C-S   methyl radical, [CH3] + NC(=O)C1CCC([S])C1  3.230
C-S   C[S] + NC(=O)C1C[CH]CC1                     3.112